Conformers of C=CCCOC(=S)CNC(C)=O, computed (gas phase, atoms numbered as in the SMILES, hydrogens last, ±0.1 kcal/mol):

{"conformer": "1", "shape": "C1-C2-C3-C4 -106°; C2-C3-C4-O5 59°; C3-C4-O5-C6 80°; C4-O5-C6-S7 7°; O5-C6-C8-N9 161°", "relative_energy_kcal_per_mol": 0.00}
{"conformer": "2", "shape": "C1-C2-C3-C4 116°; C2-C3-C4-O5 177°; C3-C4-O5-C6 -180°; C4-O5-C6-S7 -1°; O5-C6-C8-N9 -173°", "relative_energy_kcal_per_mol": 0.32}
{"conformer": "3", "shape": "C1-C2-C3-C4 1°; C2-C3-C4-O5 70°; C3-C4-O5-C6 -176°; C4-O5-C6-S7 0°; O5-C6-C8-N9 174°", "relative_energy_kcal_per_mol": 0.75}
{"conformer": "4", "shape": "C1-C2-C3-C4 3°; C2-C3-C4-O5 -69°; C3-C4-O5-C6 178°; C4-O5-C6-S7 3°; O5-C6-C8-N9 13°", "relative_energy_kcal_per_mol": 0.85}
{"conformer": "5", "shape": "C1-C2-C3-C4 113°; C2-C3-C4-O5 56°; C3-C4-O5-C6 84°; C4-O5-C6-S7 5°; O5-C6-C8-N9 1°", "relative_energy_kcal_per_mol": 1.12}